Reaction energies (computed, gas phase, 298.15 K, from a machine-learned potential, ±4 kJ/mol)

reaction: heat of reaction (kJ/mol); Gibbs energy of reaction (kJ/mol)
NCc1cccnc1C(Cl)c1ccccc1 + hydrogen chloride (Cl) ⇌ NCc1cccnc1Cc1ccccc1 + chlorine (ClCl): 114; 110
NCc1cccnc1Cc1cccc([N+](=O)[O-])c1 + water (O) ⇌ NCc1cccnc1Cc1ccccc1 + nitric acid (O[N+](=O)[O-]): 130; 123
NCc1cccnc1Cc1ccc(Cl)cc1 + hydrogen chloride (Cl) ⇌ NCc1cccnc1Cc1ccccc1 + chlorine (ClCl): 123; 120
methylamine (CN) + Cc1cccnc1Cc1ccccc1 ⇌ NCc1cccnc1Cc1ccccc1 + methane (C): -18; -8
NCc1cccnc1Cc1cccc(Cl)c1 + hydrogen chloride (Cl) ⇌ NCc1cccnc1Cc1ccccc1 + chlorine (ClCl): 123; 120
toluene (Cc1ccccc1) + Cc1ncccc1CN ⇌ NCc1cccnc1Cc1ccccc1 + methane (C): -16; -1
NC(Cl)c1cccnc1Cc1ccccc1 + hydrogen chloride (Cl) ⇌ NCc1cccnc1Cc1ccccc1 + chlorine (ClCl): 138; 135
NCc1cccnc1Cc1ccc([N+](=O)[O-])cc1 + water (O) ⇌ NCc1cccnc1Cc1ccccc1 + nitric acid (O[N+](=O)[O-]): 130; 123